**Computed conformers of O=C(O[C@H]1CC[C@H]2OCC[C@H]21)[C@@H]1[C@H](S)[C@@H]2S[C@@H]2[C@@H]1OC(F)(F)F (isolated molecules, atoms numbered as in the SMILES, hydrogens last, from a machine-learned potential, ±0.1 kcal/mol)**

conformer	shape	ΔE (kcal/mol)
1	O1-C2-O3-C4 5°; C2-O3-C4-C5 170°; O1-C2-C12-C13 26°; C12-C13-S14-H37 -60°; C17-C18-O19-C20 130°	0.00
2	O1-C2-O3-C4 4°; C2-O3-C4-C5 78°; O1-C2-C12-C13 27°; C12-C13-S14-H37 -61°; C17-C18-O19-C20 125°	0.56
3	O1-C2-O3-C4 7°; C2-O3-C4-C5 170°; O1-C2-C12-C13 -114°; C12-C13-S14-H37 -71°; C17-C18-O19-C20 135°	1.71
4	O1-C2-O3-C4 -3°; C2-O3-C4-C5 81°; O1-C2-C12-C13 -130°; C12-C13-S14-H37 -68°; C17-C18-O19-C20 125°	2.43
5	O1-C2-O3-C4 4°; C2-O3-C4-C5 145°; O1-C2-C12-C13 -154°; C12-C13-S14-H37 -69°; C17-C18-O19-C20 133°	3.47